**Computed bond dissociation enthalpies (gas phase, 298.15 K, from a machine-learned potential, ±0.02 eV)**

CN(CC1CO1)[N+](=O)[O-]:

bond	radicals formed	bond dissociation enthalpy (eV)
N-N	C[N]CC1CO1 + O=[N+][O-]	2.053
C-N	C[N][N+](=O)[O-] + [CH2]C1CO1	3.573
C-N	methyl radical ([CH3]) + O=[N+]([O-])[N]CC1CO1	3.717
C-C	[CH2]N(C)[N+](=O)[O-] + [CH]1CO1	3.830
C-H	CN([CH]C1CO1)[N+](=O)[O-] + hydrogen atom ([H])	4.025
C-H	[CH2]N(CC1CO1)[N+](=O)[O-] + hydrogen atom ([H])	4.051
C-H	CN(CC1[CH]O1)[N+](=O)[O-] + hydrogen atom ([H])	4.481
C-H	CN(C[C]1CO1)[N+](=O)[O-] + hydrogen atom ([H])	4.488

CN(CC=O)[N+](=O)[O-]:

bond	radicals formed	bond dissociation enthalpy (eV)
N-N	C[N]CC=O + O=[N+][O-]	2.039
C-C	[CH2]N(C)[N+](=O)[O-] + formyl radical ([CH]=O)	3.242
C-N	C[N][N+](=O)[O-] + [CH2]C=O	3.329
C-H	CN([CH]C=O)[N+](=O)[O-] + hydrogen atom ([H])	3.605
C-N	methyl radical ([CH3]) + O=CC[N][N+](=O)[O-]	3.809
C-H	CN(C[C]=O)[N+](=O)[O-] + hydrogen atom ([H])	3.884
C-H	[CH2]N(CC=O)[N+](=O)[O-] + hydrogen atom ([H])	4.119

CN(CCF)[N+](=O)[O-]:

bond	radicals formed	bond dissociation enthalpy (eV)
N-N	C[N]CCF + O=[N+][O-]	2.056
C-C	[CH2]N(C)[N+](=O)[O-] + [CH2]F	3.660
C-N	C[N][N+](=O)[O-] + [CH2]CF	3.715
C-N	methyl radical ([CH3]) + O=[N+]([O-])[N]CCF	3.741
C-H	CN([CH]CF)[N+](=O)[O-] + hydrogen atom ([H])	4.059
C-H	[CH2]N(CCF)[N+](=O)[O-] + hydrogen atom ([H])	4.065
C-H	CN(C[CH]F)[N+](=O)[O-] + hydrogen atom ([H])	4.343
C-F	[CH2]CN(C)[N+](=O)[O-] + fluorine atom ([F])	4.916

CN(CCN)[N+](=O)[O-]:

bond	radicals formed	bond dissociation enthalpy (eV)
N-N	C[N]CCN + O=[N+][O-]	2.038
C-C	[CH2]N(C)[N+](=O)[O-] + [CH2]N	3.303
C-N	methyl radical ([CH3]) + NCC[N][N+](=O)[O-]	3.665
C-N	C[N][N+](=O)[O-] + [CH2]CN	3.752
C-N	[CH2]CN(C)[N+](=O)[O-] + amino radical ([NH2])	3.790
C-H	CN(C[CH]N)[N+](=O)[O-] + hydrogen atom ([H])	3.911
C-H	[CH2]N(CCN)[N+](=O)[O-] + hydrogen atom ([H])	4.033
C-H	CN([CH]CN)[N+](=O)[O-] + hydrogen atom ([H])	4.152
N-H	CN(CC[NH])[N+](=O)[O-] + hydrogen atom ([H])	4.327

CN(CCO)[N+](=O)[O-]:

bond	radicals formed	bond dissociation enthalpy (eV)
N-N	C[N]CCO + O=[N+][O-]	1.986
C-C	[CH2]N(C)[N+](=O)[O-] + [CH2]O	3.466
C-N	methyl radical ([CH3]) + O=[N+]([O-])[N]CCO	3.668
C-N	C[N][N+](=O)[O-] + [CH2]CO	3.727
C-H	CN([CH]CO)[N+](=O)[O-] + hydrogen atom ([H])	4.036
C-H	[CH2]N(CCO)[N+](=O)[O-] + hydrogen atom ([H])	4.046
C-H	CN(C[CH]O)[N+](=O)[O-] + hydrogen atom ([H])	4.063
C-O	[CH2]CN(C)[N+](=O)[O-] + hydroxyl radical ([OH])	4.138
O-H	CN(CC[O])[N+](=O)[O-] + hydrogen atom ([H])	4.573

CN(CCl)[N+](=O)[O-]:

bond	radicals formed	bond dissociation enthalpy (eV)
N-N	C[N]CCl + O=[N+][O-]	2.051
C-Cl	[CH2]N(C)[N+](=O)[O-] + chlorine atom ([Cl])	3.351
C-N	C[N][N+](=O)[O-] + [CH2]Cl	3.640
C-N	methyl radical ([CH3]) + O=[N+]([O-])[N]CCl	3.878
C-H	CN([CH]Cl)[N+](=O)[O-] + hydrogen atom ([H])	4.189
C-H	[CH2]N(CCl)[N+](=O)[O-] + hydrogen atom ([H])	4.190

CN(CN)[N+](=O)[O-]:

bond	radicals formed	bond dissociation enthalpy (eV)
N-N	C[N]CN + O=[N+][O-]	2.058
C-N	C[N][N+](=O)[O-] + [CH2]N	3.526
C-N	[CH2]N(C)[N+](=O)[O-] + amino radical ([NH2])	3.545
C-N	methyl radical ([CH3]) + NC[N][N+](=O)[O-]	3.678
C-H	CN([CH]N)[N+](=O)[O-] + hydrogen atom ([H])	3.983
C-H	[CH2]N(CN)[N+](=O)[O-] + hydrogen atom ([H])	4.008
N-H	CN(C[NH])[N+](=O)[O-] + hydrogen atom ([H])	4.466

CN(CS)[N+](=O)[O-]:

bond	radicals formed	bond dissociation enthalpy (eV)
N-N	C[N]CS + O=[N+][O-]	2.085
C-S	[CH2]N(C)[N+](=O)[O-] + sulfanyl radical ([SH])	2.971
C-N	C[N][N+](=O)[O-] + [CH2]S	3.473
C-N	methyl radical ([CH3]) + O=[N+]([O-])[N]CS	3.778
S-H	CN(C[S])[N+](=O)[O-] + hydrogen atom ([H])	3.837
C-H	CN([CH]S)[N+](=O)[O-] + hydrogen atom ([H])	4.084
C-H	[CH2]N(CS)[N+](=O)[O-] + hydrogen atom ([H])	4.124